# Computed enthalpies of homolysis (isolated molecules, 298.15 K, ±2 kJ/mol)

## N#CCC=NCC1CC1

| bond | radicals formed | enthalpy of homolysis (kJ/mol) |
| --- | --- | --- |
| C-N | [N]=CCC#N + [CH2]C1CC1 | 313.7 |
| C-C | [CH2]C#N + [CH]=NCC1CC1 | 342.9 |
| C-H | N#CCC=N[CH]C1CC1 + hydrogen atom, [H] | 348.6 |
| C-H | N#C[CH]C=NCC1CC1 + hydrogen atom, [H] | 353.8 |
| C-C | [CH2]N=CCC#N + [CH]1CC1 | 366.3 |
| C-H | N#CC[C]=NCC1CC1 + hydrogen atom, [H] | 412.2 |
| C-H | N#CCC=NC[C]1CC1 + hydrogen atom, [H] | 450.1 |
| C-C | [C]#N + [CH2]C=NCC1CC1 | 453.2 |
| C-H | N#CCC=NCC1[CH]C1 + hydrogen atom, [H] | 455.6 |

## N#CCC=NCCC#N

| bond | radicals formed | enthalpy of homolysis (kJ/mol) |
| --- | --- | --- |
| C-C | [CH2]N=CCC#N + [CH2]C#N | 302.1 |
| C-N | [N]=CCC#N + [CH2]CC#N | 329.9 |
| C-C | [CH2]C#N + [CH]=NCCC#N | 347.3 |
| C-H | N#C[CH]C=NCCC#N + hydrogen atom, [H] | 357.9 |
| C-H | N#CC[CH]N=CCC#N + hydrogen atom, [H] | 371.3 |
| C-H | N#C[CH]CN=CCC#N + hydrogen atom, [H] | 400.4 |
| C-H | N#CC[C]=NCCC#N + hydrogen atom, [H] | 415.8 |
| C-C | [C]#N + [CH2]C=NCCC#N | 452.0 |
| C-C | [CH2]CN=CCC#N + [C]#N | 508.8 |